# Geometry and vibrations (computed, gas phase, Å, at the energy minimum)

## CO/C=N/C[SiH3], C3H9NOSi

15
CO/C=N/C[SiH3] C3H9NOSi
C 2.0263 1.6962 0.5554
O 2.0340 0.9090 -0.6348
C 1.1127 -0.0610 -0.6778
N 0.2882 -0.2906 0.2511
C -0.6698 -1.3613 0.0221
Si -2.4017 -0.6348 -0.0764
H 2.8119 2.4315 0.4224
H 1.0608 2.1802 0.6841
H 2.2238 1.0721 1.4241
H 1.1786 -0.6156 -1.6137
H -0.4567 -1.9379 -0.8881
H -0.6281 -2.0566 0.8624
H -3.3842 -1.7183 -0.2906
H -2.7291 0.0793 1.1708
H -2.4667 0.3075 -1.2108

Harmonic vibrations (cm^-1): 66, 91, 142, 193, 241, 298, 371, 386, 520, 577, 721, 763, 872, 941, 962, 967, 976, 982, 1074, 1186, 1203, 1224, 1258, 1290, 1390, 1468, 1476, 1492, 1509, 1716, 2244, 2253, 2267, 2975, 3056, 3069, 3098, 3134, 3173
Zero-point energy: 309 kJ/mol
Entropy at 298.15 K (vibrations below 60 cm^-1 counted as 60): 370.4 J/(mol K)
Rotational constants (GHz): 7.698, 1.186, 1.123

## CO[C@](O)(CC(C)=O)c1ccc(C)cc1, C12H16O3

31
CO[C@](O)(CC(C)=O)c1ccc(C)cc1 C12H16O3
C 1.6843 0.7364 -2.0324
O 1.8062 -0.0149 -0.8331
C 1.0262 0.4796 0.2445
O 1.3171 1.8140 0.5218
C 1.4234 -0.4281 1.4157
C 2.9195 -0.3523 1.6454
C 3.6986 -1.6290 1.5666
O 3.4557 0.7187 1.8627
C -0.4566 0.3600 -0.0490
C -0.9431 -0.7958 -0.6589
C -2.3002 -0.9428 -0.9084
C -3.2079 0.0570 -0.5538
C -4.6795 -0.1195 -0.8006
C -2.7121 1.2089 0.0506
C -1.3517 1.3629 0.3040
H 1.9854 1.7705 -1.8754
H 2.3464 0.2648 -2.7522
H 0.6602 0.7132 -2.4094
H 2.1658 1.8221 0.9907
H 0.9071 -0.0802 2.3103
H 1.1114 -1.4479 1.2008
H 4.7442 -1.4518 1.7971
H 3.5954 -2.0259 0.5556
H 3.2769 -2.3674 2.2490
H -0.2495 -1.5711 -0.9568
H -2.6613 -1.8419 -1.3917
H -4.8594 -0.6589 -1.7291
H -5.1418 -0.6893 0.0065
H -5.1856 0.8422 -0.8596
H -3.3966 2.0019 0.3237
H -0.9785 2.2647 0.7653

Harmonic vibrations (cm^-1): 33, 35, 48, 64, 78, 98, 134, 169, 173, 215, 224, 242, 325, 340, 346, 373, 402, 416, 484, 499, 509, 555, 585, 631, 648, 669, 730, 749, 808, 820, 842, 860, 906, 948, 974, 994, 998, 1009, 1026, 1044, 1065, 1093, 1106, 1130, 1172, 1188, 1198, 1208, 1221, 1238, 1250, 1261, 1321, 1335, 1346, 1397, 1418, 1434, 1463, 1468, 1473, 1479, 1483, 1497, 1497, 1502, 1524, 1554, 1624, 1665, 1754, 3033, 3038, 3042, 3072, 3105, 3109, 3113, 3128, 3133, 3149, 3167, 3168, 3172, 3188, 3218, 3657
Zero-point energy: 681 kJ/mol
Entropy at 298.15 K (vibrations below 60 cm^-1 counted as 60): 528.5 J/(mol K)
Rotational constants (GHz): 1.329, 0.315, 0.312

## CC(=O)CNS(=O)(=O)CN, C4H10N2O3S

20
CC(=O)CNS(=O)(=O)CN C4H10N2O3S
C -2.3308 0.8669 1.6092
C -1.4902 0.3600 0.4725
O -1.6056 -0.7582 0.0204
C -0.4861 1.3423 -0.1058
N 0.3144 0.8106 -1.1822
S 1.8108 0.2168 -0.8778
O 2.3548 -0.1131 -2.1564
O 2.4448 1.1471 0.0043
C 1.6172 -1.3265 0.0266
N 0.9356 -2.3664 -0.6789
H -3.0277 0.0979 1.9247
H -1.6890 1.1524 2.4433
H -2.8756 1.7597 1.3025
H -1.0381 2.2193 -0.4532
H 0.1815 1.6968 0.6812
H -0.1813 0.2644 -1.8722
H 2.6427 -1.6099 0.2636
H 1.1056 -1.0844 0.9567
H -0.0427 -2.1410 -0.7982
H 1.3598 -2.5347 -1.5803

Harmonic vibrations (cm^-1): 34, 47, 86, 114, 134, 187, 228, 234, 306, 350, 391, 408, 456, 468, 494, 537, 580, 618, 735, 810, 828, 852, 872, 918, 980, 1091, 1143, 1154, 1162, 1185, 1218, 1257, 1323, 1373, 1381, 1397, 1404, 1458, 1459, 1469, 1481, 1486, 1669, 1779, 3040, 3048, 3067, 3096, 3118, 3129, 3170, 3517, 3583, 3613
Zero-point energy: 418 kJ/mol
Entropy at 298.15 K (vibrations below 60 cm^-1 counted as 60): 443.4 J/(mol K)
Rotational constants (GHz): 1.908, 0.823, 0.685

## CS[C@H]1CCC[C@@H](C(F)(F)F)C1, C8H13F3S

25
CS[C@H]1CCC[C@@H](C(F)(F)F)C1 C8H13F3S
C -3.3545 -0.7955 -0.7923
S -2.1025 -0.0781 -1.8693
C -0.6109 -0.4176 -0.9011
C 0.6020 -0.1562 -1.7875
C 1.8962 -0.4309 -1.0287
C 1.9782 0.3921 0.2517
C 0.7574 0.1262 1.1291
C 0.8233 0.9176 2.4114
F 1.9314 0.6349 3.1108
F 0.8245 2.2399 2.1945
F -0.2189 0.6538 3.2125
C -0.5383 0.4197 0.3717
H -3.1399 -1.8457 -0.6033
H -4.3021 -0.7199 -1.3199
H -3.4365 -0.2571 0.1485
H -0.6327 -1.4800 -0.6363
H 0.5822 0.8890 -2.1106
H 0.5431 -0.7728 -2.6845
H 2.7538 -0.2115 -1.6648
H 1.9502 -1.4944 -0.7793
H 2.8914 0.1586 0.7978
H 2.0094 1.4553 0.0008
H 0.7618 -0.9228 1.4399
H -0.5721 1.4762 0.0966
H -1.3967 0.2192 1.0120

Harmonic vibrations (cm^-1): 48, 61, 104, 113, 130, 174, 205, 247, 288, 294, 314, 347, 413, 440, 473, 489, 568, 582, 690, 740, 782, 813, 871, 881, 896, 940, 957, 975, 982, 1006, 1062, 1095, 1124, 1128, 1145, 1164, 1208, 1228, 1257, 1287, 1300, 1310, 1326, 1352, 1358, 1368, 1382, 1386, 1386, 1429, 1478, 1490, 1494, 1496, 1498, 1513, 3012, 3024, 3031, 3037, 3044, 3045, 3052, 3088, 3092, 3103, 3108, 3131, 3146
Zero-point energy: 538 kJ/mol
Entropy at 298.15 K (vibrations below 60 cm^-1 counted as 60): 461.9 J/(mol K)
Rotational constants (GHz): 1.290, 0.470, 0.380

## NS(=O)(=O)c1cc2c(C(=O)O)cccc2c(Cl)c1F, C11H7ClFNO4S

26
NS(=O)(=O)c1cc2c(C(=O)O)cccc2c(Cl)c1F C11H7ClFNO4S
N 3.2254 2.3571 1.5935
S 1.7683 2.7285 0.9761
O 1.9855 3.1334 -0.3692
O 1.1211 3.5582 1.9312
C 0.8512 1.2118 0.9040
C 0.3337 0.7925 -0.2919
C -0.4576 -0.3840 -0.3632
C -1.0452 -0.8514 -1.5804
C -0.7705 -0.1821 -2.8820
O 0.1750 0.5216 -3.1322
O -1.7066 -0.4705 -3.8096
C -1.8488 -1.9692 -1.5794
C -2.0852 -2.6870 -0.3942
C -1.5246 -2.2767 0.7856
C -0.7120 -1.1195 0.8290
C -0.1377 -0.6692 2.0516
Cl -0.3780 -1.5336 3.5180
C 0.6194 0.4669 2.0759
F 1.1709 0.8769 3.2194
H 3.8000 1.7937 0.9854
H 3.1969 2.0537 2.5556
H 0.5383 1.3689 -1.1790
H -1.4198 -0.0234 -4.6157
H -2.2891 -2.3018 -2.5064
H -2.7099 -3.5678 -0.4194
H -1.7007 -2.8268 1.6972

Harmonic vibrations (cm^-1): 40, 45, 56, 82, 108, 123, 169, 175, 211, 227, 251, 288, 303, 310, 334, 338, 369, 414, 427, 463, 471, 505, 540, 545, 555, 573, 599, 621, 626, 652, 699, 705, 764, 776, 782, 834, 840, 864, 892, 951, 955, 1007, 1015, 1084, 1086, 1111, 1168, 1202, 1214, 1230, 1256, 1272, 1336, 1383, 1396, 1406, 1436, 1456, 1494, 1534, 1590, 1620, 1640, 1662, 1796, 3200, 3222, 3228, 3249, 3543, 3666, 3773
Zero-point energy: 453 kJ/mol
Entropy at 298.15 K (vibrations below 60 cm^-1 counted as 60): 542.6 J/(mol K)
Rotational constants (GHz): 0.402, 0.272, 0.169

## O=[N+]([O-])C/C=N\CBr, C3H5BrN2O2

13
O=[N+]([O-])C/C=N\CBr C3H5BrN2O2
O -2.0196 1.0434 -1.8202
N -0.8058 1.0998 -1.7187
O -0.0816 1.9327 -2.2403
C -0.1353 0.0701 -0.8703
C 0.5467 0.7584 0.2836
N 0.7571 0.2793 1.4397
C 0.2699 -1.0323 1.7724
Br 1.1531 -2.4574 0.7587
H 0.6039 -0.4150 -1.5050
H -0.8955 -0.6417 -0.5695
H 0.9055 1.7629 0.0801
H -0.7963 -1.1455 1.5839
H 0.4978 -1.2547 2.8056

Harmonic vibrations (cm^-1): 38, 47, 67, 167, 194, 294, 423, 472, 558, 633, 670, 761, 830, 934, 957, 987, 1036, 1099, 1205, 1223, 1285, 1322, 1396, 1413, 1450, 1510, 1620, 1714, 3080, 3097, 3145, 3179, 3187
Zero-point energy: 239 kJ/mol
Entropy at 298.15 K (vibrations below 60 cm^-1 counted as 60): 397.1 J/(mol K)
Rotational constants (GHz): 3.202, 0.576, 0.542